Conformers, computed (isolated molecules, atoms numbered as in the SMILES, hydrogens last, ±0.4 kJ/mol)

OB(O)[C@@H]1C=C(c2ccncc2)C1

conformer: shape | ΔE (kJ/mol)
- 1: H14-O1-B2-O3 0°; O1-B2-O3-H15 179°; O1-B2-C4-C5 -150°; C5-C6-C7-C8 178° | 0.0
- 2: H14-O1-B2-O3 1°; O1-B2-O3-H15 179°; O1-B2-C4-C5 88°; C5-C6-C7-C8 -1° | 4.8

OB(O)[C@@H]1C=CC1

- 1: H8-O1-B2-O3 179°; O1-B2-O3-H9 0°; O1-B2-C4-C5 30° | 0.0
- 2: H8-O1-B2-O3 180°; O1-B2-O3-H9 179°; O1-B2-C4-C5 -153° | 8.4
- 3: H8-O1-B2-O3 180°; O1-B2-O3-H9 -179°; O1-B2-C4-C5 138° | 15.2
- 4: H8-O1-B2-O3 2°; O1-B2-O3-H9 -1°; O1-B2-C4-C5 96° | 17.2

OC1=CCC1

conformer: shape; ΔE (kJ/mol)
- 1: H6-O1-C2-C3 0°; 0.0
- 2: H6-O1-C2-C3 -180°; 3.5

O[C@@H]1C=C(C2CCC2)C1

conformer: shape | ΔE (kJ/mol)
- 1: H10-O1-C2-C3 42°; C3-C4-C5-C6 123° | 0.0
- 2: H10-O1-C2-C3 43°; C3-C4-C5-C6 -8° | 0.4
- 3: H10-O1-C2-C3 -180°; C3-C4-C5-C6 -127° | 4.5
- 4: H10-O1-C2-C3 -76°; C3-C4-C5-C6 129° | 5.2

O[C@@H]1C=C(c2ccc(Cl)cc2)C1

- 1: H13-O1-C2-C3 43°; C3-C4-C5-C6 -180° | 0.0
- 2: H13-O1-C2-C3 -176°; C3-C4-C5-C6 -180° | 4.2

OCC1=C[C@@H](F)C1

- 1: H8-O1-C2-C3 -60°; O1-C2-C3-C4 -4° | 0.0
- 2: H8-O1-C2-C3 57°; O1-C2-C3-C4 2° | 0.3
- 3: H8-O1-C2-C3 173°; O1-C2-C3-C4 130° | 5.4